Conformers (calculated, gas phase, atoms numbered as in the SMILES, hydrogens last, ±0.4 kJ/mol):

C[Si](C)(C)CCC[Si](C)(C)C

| conformer | shape | ΔE (kJ/mol) |
| --- | --- | --- |
| 1 | C1-Si2-C5-C6 -60°; Si2-C5-C6-C7 180°; C5-C6-C7-Si8 -180°; C6-C7-Si8-C9 -180° | 0.00 |
| 2 | C1-Si2-C5-C6 -159°; Si2-C5-C6-C7 -64°; C5-C6-C7-Si8 -177°; C6-C7-Si8-C9 177° | 3.20 |
| 3 | C1-Si2-C5-C6 -176°; Si2-C5-C6-C7 83°; C5-C6-C7-Si8 -173°; C6-C7-Si8-C9 179° | 4.82 |
| 4 | C1-Si2-C5-C6 83°; Si2-C5-C6-C7 -69°; C5-C6-C7-Si8 -69°; C6-C7-Si8-C9 -157° | 6.44 |
| 5 | C1-Si2-C5-C6 -55°; Si2-C5-C6-C7 -80°; C5-C6-C7-Si8 -82°; C6-C7-Si8-C9 -59° | 9.92 |

Cc1ccc(CCCCC(=O)O)cc1

| conformer | shape | ΔE (kJ/mol) |
| --- | --- | --- |
| 1 | C4-C5-C6-C7 104°; C5-C6-C7-C8 -62°; C6-C7-C8-C9 -178°; C7-C8-C9-C10 70°; C8-C9-C10-O11 14° | 0.00 |
| 2 | C4-C5-C6-C7 77°; C5-C6-C7-C8 65°; C6-C7-C8-C9 -179°; C7-C8-C9-C10 -177°; C8-C9-C10-O11 4° | 1.41 |
| 3 | C4-C5-C6-C7 89°; C5-C6-C7-C8 180°; C6-C7-C8-C9 180°; C7-C8-C9-C10 180°; C8-C9-C10-O11 1° | 1.80 |
| 4 | C4-C5-C6-C7 66°; C5-C6-C7-C8 57°; C6-C7-C8-C9 61°; C7-C8-C9-C10 67°; C8-C9-C10-O11 16° | 1.97 |
| 5 | C4-C5-C6-C7 -112°; C5-C6-C7-C8 58°; C6-C7-C8-C9 62°; C7-C8-C9-C10 172°; C8-C9-C10-O11 -5° | 2.95 |

Cc1ccc(CCC[Si](C)(C)C)cc1

| conformer | shape | ΔE (kJ/mol) |
| --- | --- | --- |
| 1 | C4-C5-C6-C7 -74°; C5-C6-C7-C8 -63°; C6-C7-C8-Si9 180°; C7-C8-Si9-C10 -61° | 0.00 |
| 2 | C4-C5-C6-C7 104°; C5-C6-C7-C8 -63°; C6-C7-C8-Si9 180°; C7-C8-Si9-C10 -61° | 0.05 |
| 3 | C4-C5-C6-C7 88°; C5-C6-C7-C8 180°; C6-C7-C8-Si9 180°; C7-C8-Si9-C10 180° | 0.52 |
| 4 | C4-C5-C6-C7 -87°; C5-C6-C7-C8 -179°; C6-C7-C8-Si9 -178°; C7-C8-Si9-C10 -174° | 0.68 |
| 5 | C4-C5-C6-C7 60°; C5-C6-C7-C8 62°; C6-C7-C8-Si9 71°; C7-C8-Si9-C10 -80° | 4.49 |